Computed bond dissociation enthalpy by substituent (isolated molecules, 298.15 K, ±2 kJ/mol):

substituent: molecule, product, bond dissociation enthalpy (kJ/mol)
nitro: O=[N+]([O-])CCCCCBr, O=[N+]([O-])CC[CH]CCBr + [H], 416
hydroxymethyl: OCCCCCCBr, OCCC[CH]CCBr + [H], 409
acetyl: CC(=O)CCCCCBr, CC(=O)CC[CH]CCBr + [H], 416
methylsulfonyl: CS(=O)(=O)CCCCCBr, CS(=O)(=O)CC[CH]CCBr + [H], 414
fluoro: FCCCCCBr, FCC[CH]CCBr + [H], 415